Conformers, computed (isolated molecules, atoms numbered as in the SMILES, hydrogens last, ±0.4 kJ/mol)

**CN(C)C[C@](O)(C#N)CO**

| conformer | shape | relative energy (kJ/mol) |
| --- | --- | --- |
| 1 | C1-N2-C4-C5 -152°; N2-C4-C5-O6 37°; C4-C5-O6-H19 -24°; C4-C5-C9-O10 -63°; C5-C9-O10-H22 -54°; hydrogen bond O6-H···N2 1.97 Å | 0.0 |
| 2 | C1-N2-C4-C5 85°; N2-C4-C5-O6 39°; C4-C5-O6-H19 -26°; C4-C5-C9-O10 60°; C5-C9-O10-H22 73°; hydrogen bond O6-H···N2 2.00 Å | 7.3 |
| 3 | C1-N2-C4-C5 92°; N2-C4-C5-O6 -68°; C4-C5-O6-H19 101°; C4-C5-C9-O10 -76°; C5-C9-O10-H22 57°; hydrogen bond O6-H···O10 2.07 Å; hydrogen bond O10-H···N2 1.95 Å | 7.3 |
| 4 | C1-N2-C4-C5 131°; N2-C4-C5-O6 -51°; C4-C5-O6-H19 41°; C4-C5-C9-O10 56°; C5-C9-O10-H22 73°; hydrogen bond O6-H···N2 2.14 Å | 13.4 |

**CN(C)C[C@](O)(C#N)[S@@](C)=O**

| conformer | shape | relative energy (kJ/mol) |
| --- | --- | --- |
| 1 | C1-N2-C4-C5 82°; N2-C4-C5-O6 34°; C4-C5-O6-H20 -15°; C4-C5-S9-C10 -166°; hydrogen bond O6-H···N2 1.93 Å | 0.0 |
| 2 | C1-N2-C4-C5 -105°; N2-C4-C5-O6 179°; C4-C5-O6-H20 84°; C4-C5-S9-C10 167°; hydrogen bond O6-H···O11 1.89 Å | 0.0 |
| 3 | C1-N2-C4-C5 139°; N2-C4-C5-O6 -169°; C4-C5-O6-H20 146°; C4-C5-S9-C10 102°; hydrogen bond O6-H···O11 1.91 Å | 2.6 |
| 4 | C1-N2-C4-C5 121°; N2-C4-C5-O6 -19°; C4-C5-O6-H20 19°; C4-C5-S9-C10 -170°; hydrogen bond O6-H···N2 1.81 Å | 3.3 |
| 5 | C1-N2-C4-C5 -83°; N2-C4-C5-O6 68°; C4-C5-O6-H20 84°; C4-C5-S9-C10 164°; hydrogen bond O6-H···O11 1.89 Å | 6.9 |

**CN(C)C[C@](O)(C#N)c1cccs1**

| conformer | shape | relative energy (kJ/mol) |
| --- | --- | --- |
| 1 | C1-N2-C4-C5 -143°; N2-C4-C5-O6 43°; C4-C5-O6-H22 -32°; C4-C5-C9-C10 92°; hydrogen bond O6-H···N2 2.03 Å | 0.0 |
| 2 | C1-N2-C4-C5 -91°; N2-C4-C5-O6 -45°; C4-C5-O6-H22 33°; C4-C5-C9-C10 -123°; hydrogen bond O6-H···N2 2.02 Å | 7.2 |
| 3 | C1-N2-C4-C5 161°; N2-C4-C5-O6 -164°; C4-C5-O6-H22 176°; C4-C5-C9-C10 114° | 17.8 |
| 4 | C1-N2-C4-C5 103°; N2-C4-C5-O6 -63°; C4-C5-O6-H22 169°; C4-C5-C9-C10 -79° | 20.4 |
| 5 | C1-N2-C4-C5 -106°; N2-C4-C5-O6 -68°; C4-C5-O6-H22 169°; C4-C5-C9-C10 -85° | 20.6 |